# Calculated enthalpies of homolysis (gas phase, 298.15 K, some bonds left out, ±1.8 kJ/mol)

## C=Cn1ncc(C)n1

| bond | radicals formed | enthalpy of homolysis (kJ/mol) |
| --- | --- | --- |
| C-C | C=Cn1n[c]cn1 + [CH3] (methyl radical) | 467 |
| C-H | [CH]=Cn1ncc(C)n1 + [H] (hydrogen atom) | 480 |
| C-H | C=[C]n1ncc(C)n1 + [H] (hydrogen atom) | 477 |
| C-H | [CH2]c1cnn(C=C)n1 + [H] (hydrogen atom) | 384 |

## OCCCO[SiH3]

| bond | radicals formed | enthalpy of homolysis (kJ/mol) |
| --- | --- | --- |
| C-O | [OH] (hydroxyl radical) + [CH2]CCO[SiH3] | 399 |
| C-C | [CH2]O + [CH2]CO[SiH3] | 371 |
| C-C | [CH2]CO + [CH2]O[SiH3] | 373 |
| C-O | [CH2]CCO + [O][SiH3] | 410 |
| O-Si | [O]CCCO + [SiH3] | 472 |
| O-H | [O]CCCO[SiH3] + [H] (hydrogen atom) | 441 |
| C-H | O[CH]CCO[SiH3] + [H] (hydrogen atom) | 392 |
| C-H | OC[CH]CO[SiH3] + [H] (hydrogen atom) | 423 |
| C-H | OCC[CH]O[SiH3] + [H] (hydrogen atom) | 402 |
| Si-H | OCCCO[SiH2] + [H] (hydrogen atom) | 389 |